Bond strengths of CC(=O)CC(N)C(=O)O (calculated, gas phase, 298.15 K, ±0.5 kcal/mol):

bond	radicals formed	bond dissociation enthalpy (kcal/mol)
O-H	CC(=O)CC(N)C([O])=O + [H]	111.3
C-O	CC(=O)CC(N)[C]=O + [OH]	109.5
N-H	CC(=O)CC([NH])C(=O)O + [H]	102.6
C-H	[CH2]C(=O)CC(N)C(=O)O + [H]	96.7
C-H	CC(=O)[CH]C(N)C(=O)O + [H]	93.8
C-C	[CH3] + NC(C[C]=O)C(=O)O	86.6
C-C	C[C]=O + [CH2]C(N)C(=O)O	86.3
C-C	CC(=O)C[CH]N + O=[C]O	86.1
C-N	CC(=O)C[CH]C(=O)O + [NH2]	82.3
C-H	CC(=O)C[C](N)C(=O)O + [H]	79.3
C-C	[CH2]C(C)=O + N[CH]C(=O)O	66.6